# Heats of reaction (calculated, gas phase, 298.15 K, ±0.02 eV)

| reaction | type | ΔH (eV) | ΔG (eV) |
| --- | --- | --- | --- |
| CCOC[N+](=O)[O-] + 3 hydrogen, [H][H] → CCOCN + 2 water, O | reduction of the nitro group with hydrogen | -4.664 | -4.519 |
| CCOC[N+](=O)[O-] + methane, C → ethane, CC + COC[N+](=O)[O-] | exchange of groups with methane | 0.361 | 0.320 |
| CCOC[N+](=O)[O-] + chlorine, ClCl → CC(Cl)OC[N+](=O)[O-] + hydrogen chloride, Cl | chlorination of a saturated carbon | -1.435 | -1.394 |
| CCOC[N+](=O)[O-] + chlorine, ClCl → O=[N+]([O-])COCCCl + hydrogen chloride, Cl | chlorination of a saturated carbon | -1.150 | -1.119 |
| CN(C)COCBr + hydrogen chloride, Cl → CN(C)COCCl + hydrogen bromide, Br | exchange of bromine for chlorine | 0.084 | 0.080 |
| CN(C)COCBr + ammonia, N → CN(C)COCN + hydrogen bromide, Br | exchange of bromine for amino | 0.075 | 0.122 |
| CN(C)COCBr + chlorine, ClCl → CN(C)C(Cl)OCBr + hydrogen chloride, Cl | chlorination of a saturated carbon | -1.510 | -1.478 |
| CN(C)COCBr + chlorine, ClCl → CN(CCl)COCBr + hydrogen chloride, Cl | chlorination of a saturated carbon | -1.450 | -1.419 |
| CN(C)COCC#N + chlorine, ClCl → CN(C)C(Cl)OCC#N + hydrogen chloride, Cl | chlorination of a saturated carbon | -1.520 | -1.495 |
| CN(C)COCC#N + methane, C → hydrogen cyanide, C#N + CCOCN(C)C | exchange of groups with methane | 0.248 | 0.212 |
| CN(C)COCC#N + chlorine, ClCl → CN(CCl)COCC#N + hydrogen chloride, Cl | chlorination of a saturated carbon | -1.414 | -1.391 |
| CN(C)COCC#N + water, O → CN(C)COCC(N)=O | addition of water to the C≡N bond | -0.913 | -0.443 |
| CN(C)COCC(=O)O + methane, C → acetic acid, CC(=O)O + COCN(C)C | exchange of groups with methane | 0.164 | 0.003 |
| CN(C)COCC(=O)O + chlorine, ClCl → CN(CCl)COCC(=O)O + hydrogen chloride, Cl | chlorination of a saturated carbon | -1.379 | -1.375 |
| CN(C)COCC(=O)O + methanol, CO → COC(=O)COCN(C)C + water, O | esterification with methanol | -0.145 | -0.126 |
| CN(C)COCC(=O)O + methane, C → CCOCN(C)C + formic acid, O=CO | exchange of groups with methane | 0.351 | 0.212 |
| CN(C)COCC(N)=O + chlorine, ClCl → CN(CCl)COCC(N)=O + hydrogen chloride, Cl | chlorination of a saturated carbon | -1.436 | -1.400 |
| CN(C)COCC(N)=O + water, O → CN(C)COCC(=O)O + ammonia, N | hydrolysis of the C(=O)-N bond | 0.092 | 0.153 |
| CN(C)COCC(N)=O + methane, C → acetamide, CC(N)=O + COCN(C)C | exchange of groups with methane | 0.251 | 0.111 |
| CN(C)COCC(N)=O + chlorine, ClCl → CN(C)C(Cl)OCC(N)=O + hydrogen chloride, Cl | chlorination of a saturated carbon | -1.553 | -1.504 |
| CN(C)COCC1CO1 + chlorine, ClCl → CN(C)COCC1OC1Cl + hydrogen chloride, Cl | chlorination of a saturated carbon | -1.341 | -1.316 |
| CN(C)COCC1CO1 + chlorine, ClCl → CN(CCl)COCC1CO1 + hydrogen chloride, Cl | chlorination of a saturated carbon | -1.454 | -1.431 |
| CN(C)COCC1CO1 + water, O → CN(C)COCC(O)CO | opening of the epoxide with water | -1.145 | -0.633 |
| CN(C)COCC1CO1 + methane, C → methyloxirane, CC1CO1 + COCN(C)C | exchange of groups with methane | 0.182 | 0.075 |
| CN(C)COCCl + chlorine, ClCl → CN(C)C(Cl)OCCl + hydrogen chloride, Cl | chlorination of a saturated carbon | -1.523 | -1.492 |
| CN(C)COCCl + water, O → CN(C)COCO + hydrogen chloride, Cl | exchange of chlorine for hydroxyl | 0.015 | 0.077 |
| CN(C)COCCl + chlorine, ClCl → CN(CCl)COCCl + hydrogen chloride, Cl | chlorination of a saturated carbon | -1.370 | -1.347 |
| CN(C)COCF + chlorine, ClCl → CN(CCl)COCF + hydrogen chloride, Cl | chlorination of a saturated carbon | -1.399 | -1.380 |
| CN(C)COCF + chlorine, ClCl → CN(C)C(Cl)OCF + hydrogen chloride, Cl | chlorination of a saturated carbon | -1.538 | -1.512 |